Heats of reaction (calculated, isolated molecules, 298.15 K, ±3 kJ/mol):

| reaction | ΔH (kJ/mol) |
| --- | --- |
| C=Cc1nc(S(C)(=O)=O)cs1 + Br -> CS(=O)(=O)c1csc(CCBr)n1 | -62.9 |
| C=Cc1nc(S(C)(=O)=O)cs1 + O -> CC(O)c1nc(S(C)(=O)=O)cs1 | -41.9 |
| C=Cc1nc(S(C)(=O)=O)cs1 + [H][H] -> CCc1nc(S(C)(=O)=O)cs1 | -122.2 |
| C=Cc1nc(S(C)(=O)=O)cs1 + O -> CS(=O)(=O)c1csc(CCO)n1 | -38.6 |
| C=Cc1nc(S(C)(=O)=O)cs1 + C -> C=C + Cc1nc(S(C)(=O)=O)cs1 | 25.6 |
| C=Cc1nc(S(C)(=O)=O)cs1 + BrBr -> CS(=O)(=O)c1csc(C(Br)CBr)n1 | -103.4 |
| C=Cc1nc(S(C)(=O)=O)cs1 + Cl -> CS(=O)(=O)c1csc(CCCl)n1 | -55.0 |
| C=Cc1nc(S(C)(=O)=O)cs1 + C=CC=C -> CS(=O)(=O)c1csc(C2CC=CCC2)n1 | -163.4 |
| C=Cc1nc([N+](=O)[O-])cs1 + BrBr -> O=[N+]([O-])c1csc(C(Br)CBr)n1 | -101.1 |
| C=Cc1nc([N+](=O)[O-])cs1 + ClCl -> C=Cc1nc([N+](=O)[O-])c(Cl)s1 + Cl | -85.6 |
| C=Cc1nc([N+](=O)[O-])cs1 + C=CC=C -> O=[N+]([O-])c1csc(C2CC=CCC2)n1 | -162.2 |
| C=Cc1nc([N+](=O)[O-])cs1 + [H][H] -> CCc1nc([N+](=O)[O-])cs1 | -121.0 |
| C=Cc1nc([N+](=O)[O-])cs1 + O -> CC(O)c1nc([N+](=O)[O-])cs1 | -42.2 |
| C=Cc1nc([N+](=O)[O-])cs1 + Cl -> O=[N+]([O-])c1csc(CCCl)n1 | -53.4 |
| C=Cc1nc([N+](=O)[O-])cs1 + O[N+](=O)[O-] -> C=Cc1nc([N+](=O)[O-])c([N+](=O)[O-])s1 + O | -63.3 |
| C=Cc1nc([N+](=O)[O-])cs1 + Cl -> CC(Cl)c1nc([N+](=O)[O-])cs1 | -55.8 |